## Bond dissociation enthalpies, computed (isolated molecules, 298.15 K, ±0.02 eV)

### C=CC(C)(C)CNC(C)=O

bond: radicals formed | bond dissociation enthalpy (eV)
C-H: [CH]=CC(C)(C)CNC(C)=O + [H] (hydrogen atom) | 4.808
N-H: C=CC(C)(C)C[N]C(C)=O + [H] (hydrogen atom) | 4.686
C-H: C=[C]C(C)(C)CNC(C)=O + [H] (hydrogen atom) | 4.662
C-H: [CH2]C(C)(C=C)CNC(C)=O + [H] (hydrogen atom) | 4.453
C-C: [CH]=C (vinyl radical) + C[C](C)CNC(C)=O | 4.297
C-H: [CH2]C(=O)NCC(C)(C)C=C + [H] (hydrogen atom) | 4.269
C-N: [CH2]C(C)(C)C=C + CC([NH])=O | 4.242
C-N: C=CC(C)(C)C[NH] + C[C]=O (acetyl radical) | 4.215
C-H: C=CC(C)(C)[CH]NC(C)=O + [H] (hydrogen atom) | 4.071
C-C: C=CC(C)(C)CN[C]=O + [CH3] (methyl radical) | 3.826
C-C: C=C[C](C)CNC(C)=O + [CH3] (methyl radical) | 3.244
C-C: C=C[C](C)C + [CH2]NC(C)=O | 2.947

### C=CC(C)(C)COC(C)=O

C-H: [CH]=CC(C)(C)COC(C)=O + [H] (hydrogen atom) | 4.800
C-H: C=[C]C(C)(C)COC(C)=O + [H] (hydrogen atom) | 4.696
C-H: [CH2]C(C)(C=C)COC(C)=O + [H] (hydrogen atom) | 4.463
C-O: C=CC(C)(C)C[O] + C[C]=O (acetyl radical) | 4.314
C-H: [CH2]C(=O)OCC(C)(C)C=C + [H] (hydrogen atom) | 4.303
C-H: C=CC(C)(C)[CH]OC(C)=O + [H] (hydrogen atom) | 4.287
C-C: [CH]=C (vinyl radical) + C[C](C)COC(C)=O | 4.253
C-C: C=CC(C)(C)CO[C]=O + [CH3] (methyl radical) | 4.074
C-O: [CH2]C(C)(C)C=C + CC([O])=O | 3.906
C-C: C=C[C](C)COC(C)=O + [CH3] (methyl radical) | 3.222
C-C: C=C[C](C)C + [CH2]OC(C)=O | 3.165

### C=CC(C)(C)CS

C-H: [CH]=CC(C)(C)CS + [H] (hydrogen atom) | 4.818
C-H: C=[C]C(C)(C)CS + [H] (hydrogen atom) | 4.669
C-H: [CH2]C(C)(C=C)CS + [H] (hydrogen atom) | 4.442
C-C: [CH]=C (vinyl radical) + C[C](C)CS | 4.165
C-H: C=CC(C)(C)[CH]S + [H] (hydrogen atom) | 4.070
S-H: C=CC(C)(C)C[S] + [H] (hydrogen atom) | 3.777
C-S: [CH2]C(C)(C)C=C + [SH] (sulfanyl radical) | 3.292
C-C: C=C[C](C)CS + [CH3] (methyl radical) | 3.163
C-C: C=C[C](C)C + [CH2]S | 2.910

### C=CC(C)(C)Cc1ccccc1

C-H: C=CC(C)(C)Cc1cc[c]cc1 + [H] (hydrogen atom) | 4.891
C-H: C=CC(C)(C)Cc1c[c]ccc1 + [H] (hydrogen atom) | 4.876
C-H: C=CC(C)(C)Cc1[c]cccc1 + [H] (hydrogen atom) | 4.869
C-H: [CH]=CC(C)(C)Cc1ccccc1 + [H] (hydrogen atom) | 4.796
C-H: C=[C]C(C)(C)Cc1ccccc1 + [H] (hydrogen atom) | 4.663
C-C: [CH2]C(C)(C)C=C + [c]1ccccc1 (phenyl radical) | 4.486
C-H: [CH2]C(C)(C=C)Cc1ccccc1 + [H] (hydrogen atom) | 4.442
C-C: [CH]=C (vinyl radical) + C[C](C)Cc1ccccc1 | 4.216
C-H: C=CC(C)(C)[CH]c1ccccc1 + [H] (hydrogen atom) | 3.931
C-C: C=C[C](C)Cc1ccccc1 + [CH3] (methyl radical) | 3.164
C-C: C=C[C](C)C + [CH2]c1ccccc1 (benzyl radical) | 2.632